Vibrations, calculated (isolated molecules, harmonic)

**C=CC/C=C\OCC(F)F, C7H10F2O**

Vibrational wavenumbers, cm⁻¹: 24, 37, 57, 85, 125, 210, 232, 250, 345, 412, 439, 485, 551, 575, 639, 691, 758, 888, 915, 933, 940, 957, 970, 1025, 1066, 1108, 1114, 1142, 1161, 1184, 1234, 1280, 1317, 1325, 1350, 1353, 1406, 1426, 1449, 1457, 1484, 1496, 1689, 1726, 3038, 3042, 3075, 3113, 3135, 3143, 3155, 3166, 3201, 3241
Zero-point energy: 422 kJ/mol
Entropy at 298.15 K (vibrations below 60 cm^-1 counted as 60): 434.6 J/(mol K)
Rotational constants (GHz): 2.177, 0.747, 0.638

**CS[C@@H]1O[C@@H]1F, C3H5FOS**

Vibrational wavenumbers, cm⁻¹: 56, 148, 160, 230, 369, 512, 570, 728, 751, 793, 927, 980, 996, 1074, 1159, 1172, 1283, 1345, 1362, 1450, 1479, 1492, 3052, 3141, 3146, 3155, 3180
Zero-point energy: 208 kJ/mol
Entropy at 298.15 K (vibrations below 60 cm^-1 counted as 60): 344.3 J/(mol K)
Rotational constants (GHz): 6.503, 1.904, 1.615

**C=C[C@@H](CC(C)=O)OC(=O)C[C@@H]1CO1, C10H14O4**

Vibrational wavenumbers, cm⁻¹: 10, 27, 43, 45, 64, 75, 98, 120, 130, 173, 221, 278, 309, 334, 372, 381, 425, 435, 471, 528, 610, 632, 676, 741, 806, 839, 844, 879, 900, 927, 940, 962, 982, 999, 1008, 1013, 1076, 1088, 1113, 1126, 1156, 1164, 1179, 1208, 1218, 1245, 1277, 1290, 1303, 1322, 1330, 1374, 1391, 1412, 1449, 1449, 1470, 1474, 1480, 1486, 1537, 1697, 1778, 1805, 3037, 3043, 3067, 3080, 3113, 3118, 3119, 3141, 3147, 3157, 3158, 3164, 3217, 3244
Zero-point energy: 598 kJ/mol
Entropy at 298.15 K (vibrations below 60 cm^-1 counted as 60): 531.2 J/(mol K)
Rotational constants (GHz): 0.808, 0.528, 0.359

**C=C[C@@H](CC(C)=O)OC(=O)C[C@H]1CO1, C10H14O4**

Vibrational wavenumbers, cm⁻¹: 23, 33, 37, 59, 87, 92, 97, 127, 152, 182, 206, 253, 312, 334, 361, 422, 440, 462, 474, 558, 608, 649, 680, 782, 799, 809, 859, 870, 923, 937, 941, 946, 976, 977, 1026, 1034, 1075, 1084, 1107, 1121, 1138, 1172, 1174, 1201, 1210, 1225, 1283, 1303, 1315, 1340, 1368, 1380, 1395, 1411, 1446, 1449, 1458, 1475, 1484, 1486, 1532, 1697, 1771, 1787, 3043, 3048, 3074, 3086, 3098, 3117, 3123, 3132, 3141, 3161, 3165, 3190, 3227, 3255
Zero-point energy: 600 kJ/mol
Entropy at 298.15 K (vibrations below 60 cm^-1 counted as 60): 524.8 J/(mol K)
Rotational constants (GHz): 0.957, 0.438, 0.349

**C[S@@](=O)[C@@H](CC(C)(C)C)C(=O)O, C8H16O3S**

Vibrational wavenumbers, cm⁻¹: 44, 66, 101, 118, 126, 172, 203, 216, 239, 253, 276, 286, 301, 340, 345, 348, 380, 410, 421, 478, 526, 654, 686, 703, 761, 806, 831, 852, 933, 946, 953, 957, 961, 966, 984, 1041, 1054, 1070, 1094, 1176, 1204, 1255, 1283, 1289, 1295, 1345, 1362, 1377, 1404, 1409, 1436, 1451, 1468, 1478, 1483, 1489, 1495, 1498, 1516, 1522, 1531, 1815, 3018, 3022, 3025, 3035, 3046, 3075, 3096, 3099, 3101, 3103, 3109, 3112, 3136, 3153, 3162, 3347
Zero-point energy: 623 kJ/mol
Entropy at 298.15 K (vibrations below 60 cm^-1 counted as 60): 488.3 J/(mol K)
Rotational constants (GHz): 1.269, 0.558, 0.495

**C[S@@](=O)[C@H](CC(C)(C)C)C(=O)O, C8H16O3S**

Vibrational wavenumbers, cm⁻¹: 49, 64, 76, 104, 136, 197, 211, 216, 241, 250, 275, 293, 297, 332, 347, 356, 395, 409, 422, 461, 547, 596, 687, 704, 755, 816, 825, 861, 935, 948, 952, 958, 960, 964, 989, 1048, 1063, 1076, 1106, 1201, 1203, 1237, 1252, 1287, 1308, 1342, 1358, 1388, 1405, 1410, 1436, 1453, 1471, 1473, 1478, 1486, 1491, 1491, 1514, 1516, 1523, 1822, 3006, 3024, 3026, 3032, 3047, 3061, 3091, 3097, 3100, 3101, 3106, 3109, 3124, 3154, 3162, 3343
Zero-point energy: 622 kJ/mol
Entropy at 298.15 K (vibrations below 60 cm^-1 counted as 60): 490.4 J/(mol K)
Rotational constants (GHz): 1.221, 0.553, 0.477